Calculated enthalpies of isomers of C13H18N2O3S2 (isolated molecules, 298.15 K, ±0.3 kcal/mol):

{"isomer": "O=S(=O)(c1ccns1)[C@@]12CC[C@@H]3CCC[C@@H]3[C@@H]1NCO2", "delta_h_relative_to_the_lowest_isomer_listed_kcal_per_mol": 0.0}
{"isomer": "O=S(=O)(c1ccns1)[C@@]12CC[C@H]3CCC[C@@H]3[C@@H]1NCO2", "delta_h_relative_to_the_lowest_isomer_listed_kcal_per_mol": 1.6}
{"isomer": "O=S(=O)(c1ccns1)[C@@]12CC[C@@H]3CCC[C@@H]3[C@H]1NCO2", "delta_h_relative_to_the_lowest_isomer_listed_kcal_per_mol": 4.8}
{"isomer": "O=S(=O)(c1ccns1)[C@@]12CC[C@H]3CCC[C@@H]3[C@H]1NCO2", "delta_h_relative_to_the_lowest_isomer_listed_kcal_per_mol": 5.1}